Distorted molecules: calculated positions (Å), displacements from the relaxed shape (Å), forces (eV/Å, ±0.009) and work on the way back, half of force times distance (eV); atoms in the order of the SMILES, hydrogens last

C[S@](=O)[C@H]1CC[C@H](C(N)=O)C1

C1: at (-2.78, -1.86, -1.13); moved by (0.00, 0.00, -0.01); force (0.48, -0.13, 0.34); work (0.00)
S2: at (-2.00, -1.22, 0.38); moved by (0.00, 0.01, 0.02); force (0.36, -0.73, -0.30); work (0.01)
O3: at (-2.42, 0.18, 0.54); moved by (0.02, 0.00, 0.03); force (-0.31, 0.65, 0.01); work (0.00)
C4: at (-0.27, -1.17, -0.26); moved by (0.02, 0.02, 0.00); force (-1.36, -0.26, -0.02); work (0.02)
C5: at (-0.13, -0.20, -1.39); moved by (0.00, -0.03, 0.02); force (-0.35, 1.24, -0.42); work (0.02)
C6: at (0.96, 0.78, -0.96); moved by (-0.02, 0.00, -0.01); force (0.20, 0.18, 0.29); work (0.00)
C7: at (0.85, 0.78, 0.57); moved by (0.03, -0.02, 0.00); force (-0.92, -0.19, -0.31); work (0.01)
C8: at (2.02, 1.37, 1.28); moved by (-0.02, 0.02, 0.01); force (1.42, -1.57, -0.75); work (0.03)
N9: at (1.83, 2.47, 1.99); moved by (-0.01, 0.00, -0.02); force (0.36, 1.35, 1.07); work (0.01)
O10: at (3.12, 0.83, 1.17); moved by (-0.02, -0.01, 0.02); force (-0.05, 0.24, 0.12); work (0.00)
C11: at (0.61, -0.72, 0.84); moved by (0.00, -0.04, -0.04); force (-0.67, 1.26, 2.45); work (0.07)
H12: at (-2.41, -2.86, -1.33); moved by (0.00, 0.00, 0.00); force (0.04, -0.10, 0.09); work (0.00)
H13: at (-2.59, -1.22, -1.96); moved by (-0.01, -0.03, -0.01); force (0.15, 0.43, -0.35); work (0.01)
H14: at (-3.84, -1.90, -0.94); moved by (0.01, 0.00, -0.02); force (-0.56, -0.03, 0.18); work (0.00)
H15: at (-0.09, -2.18, -0.54); moved by (-0.03, 0.03, 0.00); force (0.25, -0.87, -0.24); work (0.02)
H16: at (0.11, -0.67, -2.32); moved by (0.01, -0.01, 0.04); force (0.09, -0.26, -0.50); work (0.01)
H17: at (-1.06, 0.38, -1.53); moved by (-0.01, -0.01, 0.00); force (0.14, -0.21, 0.04); work (0.00)
H18: at (0.91, 1.78, -1.41); moved by (0.02, 0.01, -0.01); force (-0.30, -0.08, 0.04); work (0.00)
H19: at (1.93, 0.39, -1.22); moved by (-0.04, 0.01, -0.03); force (0.57, -0.26, -0.09); work (0.01)
H20: at (-0.05, 1.33, 0.83); moved by (0.03, -0.03, -0.01); force (-0.38, 0.11, 0.07); work (0.01)
H21: at (0.90, 2.79, 2.16); moved by (-0.02, -0.05, 0.01); force (-0.14, 0.23, 0.09); work (0.00)
H22: at (2.62, 2.88, 2.51); moved by (0.01, 0.02, -0.01); force (-0.75, -0.48, -0.51); work (0.01)
H23: at (1.54, -1.20, 0.84); moved by (-0.04, -0.02, 0.01); force (1.35, -0.70, -0.16); work (0.02)
H24: at (0.18, -0.88, 1.87); moved by (-0.01, -0.02, 0.00); force (0.37, 0.16, -1.12); work (0.00)

Sum of the work: 0.28 eV. Energy above the relaxed shape: 0.26 eV

O=C(CC1CCC1)NCS

O1: at (2.25, -0.20, 1.12); moved by (0.09, -0.04, 0.00); force (-2.42, 0.35, -2.20); work (0.12)
C2: at (1.52, -0.37, 0.11); moved by (-0.04, 0.03, 0.03); force (3.58, -2.93, 0.13); work (0.11)
C3: at (1.00, 0.58, -0.87); moved by (0.07, -0.10, -0.11); force (0.87, 6.30, 7.40); work (0.69)
C4: at (-0.35, 1.14, 0.02); moved by (-0.05, -0.09, 0.07); force (5.05, 3.69, -1.14); work (0.33)
C5: at (-1.45, 0.27, 0.04); moved by (0.11, -0.08, -0.01); force (-5.06, -2.73, 0.30); work (0.17)
C6: at (-2.38, 1.61, -0.06); moved by (0.02, -0.02, 0.07); force (-3.12, -4.55, -3.78); work (0.12)
C7: at (-1.25, 2.20, -0.67); moved by (-0.09, -0.10, 0.09); force (4.80, 4.00, -2.86); work (0.54)
N8: at (1.39, -1.71, -0.38); moved by (0.00, -0.03, -0.02); force (-2.95, 0.79, -1.49); work (0.00)
C9: at (1.76, -2.79, 0.48); moved by (0.01, -0.02, -0.02); force (-3.89, -2.00, -1.29); work (-0.01)
S10: at (0.54, -3.16, 1.93); moved by (-0.06, -0.11, 0.04); force (1.26, 1.40, -0.52); work (0.13)
H11: at (0.63, 0.30, -1.71); moved by (-0.02, -0.01, 0.04); force (-2.02, -2.41, -5.04); work (0.07)
H12: at (1.68, 1.52, -1.03); moved by (0.01, 0.05, -0.14); force (-1.11, -1.98, 0.51); work (0.09)
H13: at (-0.05, 1.62, 1.03); moved by (-0.04, 0.04, 0.09); force (-0.17, -1.39, -1.44); work (0.09)
H14: at (-1.63, -0.42, -0.88); moved by (0.02, -0.12, -0.05); force (0.51, 1.36, 1.41); work (0.11)
H15: at (-1.58, -0.34, 0.94); moved by (0.12, -0.09, 0.00); force (-0.04, -0.15, -0.24); work (0.00)
H16: at (-2.64, 1.99, 0.82); moved by (0.01, -0.09, -0.01); force (-0.79, 1.33, 3.68); work (0.08)
H17: at (-3.35, 1.51, -0.70); moved by (-0.04, -0.06, 0.04); force (1.55, 0.14, 1.09); work (0.01)
H18: at (-0.97, 3.34, -0.56); moved by (-0.01, 0.00, -0.02); force (-0.67, -2.04, 0.21); work (0.00)
H19: at (-1.11, 2.07, -1.79); moved by (0.03, -0.08, 0.05); force (-0.72, -0.22, 0.96); work (-0.02)
H20: at (0.56, -1.89, -1.11); moved by (-0.14, -0.05, -0.04); force (2.52, 0.50, 2.42); work (0.24)
H21: at (2.65, -2.55, 0.84); moved by (-0.09, 0.04, -0.07); force (3.47, 0.80, 1.94); work (0.21)
H22: at (1.86, -3.74, -0.11); moved by (0.10, -0.04, -0.04); force (-0.35, 0.87, 0.60); work (0.05)
H23: at (0.86, -1.98, 2.61); moved by (-0.07, -0.05, 0.08); force (-0.27, -1.11, -0.66); work (-0.01)

Sum of the work: 3.10 eV. Energy above the relaxed shape: 3.09 eV

N#Cc1ccc([C@H]2C[C@H]2/C=C\N)cc1

N1: at (-0.91, -0.18, 5.65); moved by (0.07, -0.03, -0.04); force (-0.75, 0.34, 2.84); work (0.09)
C2: at (-0.60, -0.33, 4.57); moved by (0.05, -0.05, -0.01); force (-0.33, 0.07, -0.85); work (0.01)
C3: at (-0.24, -0.48, 3.25); moved by (0.00, -0.04, 0.03); force (0.01, -0.25, -2.27); work (0.03)
C4: at (-1.15, -0.18, 2.16); moved by (-0.03, -0.04, -0.02); force (1.68, 0.09, 0.78); work (0.03)
C5: at (-0.71, -0.29, 0.86); moved by (0.01, 0.02, 0.00); force (-2.24, 0.57, 0.06); work (0.01)
C6: at (0.57, -0.72, 0.59); moved by (0.01, 0.05, 0.04); force (-0.13, -0.79, -4.54); work (0.11)
C7: at (1.04, -0.99, -0.84); moved by (0.00, -0.03, -0.01); force (-1.45, 1.87, 0.30); work (0.03)
C8: at (0.08, -1.07, -2.03); moved by (-0.02, 0.01, -0.03); force (1.82, 0.54, 0.99); work (0.03)
C9: at (1.01, 0.14, -1.83); moved by (0.06, -0.02, 0.04); force (-1.13, 1.62, -1.34); work (0.08)
C10: at (0.34, 1.51, -1.55); moved by (-0.01, 0.05, -0.04); force (5.08, -3.19, 2.93); work (0.16)
C11: at (-0.74, 1.89, -2.08); moved by (-0.01, -0.10, 0.03); force (-2.89, 6.01, 0.58); work (0.28)
N12: at (-1.52, 1.34, -3.02); moved by (-0.02, -0.04, 0.08); force (-2.71, -0.06, -4.21); work (0.14)
C13: at (1.45, -1.04, 1.51); moved by (0.02, 0.03, -0.10); force (-0.65, -0.04, 7.68); work (0.39)
C14: at (1.03, -0.94, 3.01); moved by (-0.01, -0.03, 0.08); force (1.29, 0.16, -4.28); work (0.18)
H15: at (-2.07, 0.27, 2.40); moved by (0.04, 0.05, -0.01); force (-0.94, 0.05, 0.13); work (0.02)
H16: at (-1.42, -0.06, 0.04); moved by (0.00, 0.00, -0.03); force (0.76, -0.16, 0.72); work (0.01)
H17: at (1.96, -1.48, -0.88); moved by (0.02, 0.08, 0.02); force (1.09, -1.22, -0.07); work (0.04)
H18: at (0.35, -1.74, -2.82); moved by (0.00, 0.06, -0.05); force (-0.09, -0.51, -0.29); work (0.01)
H19: at (-0.95, -0.99, -1.77); moved by (0.01, -0.02, 0.03); force (-0.41, 0.15, -0.16); work (0.01)
H20: at (1.86, 0.26, -2.55); moved by (0.04, 0.06, -0.03); force (-0.73, -0.57, 0.84); work (0.04)
H21: at (0.85, 2.07, -0.72); moved by (0.03, 0.03, 0.00); force (-0.80, -0.24, -0.96); work (0.02)
H22: at (-1.12, 2.95, -1.73); moved by (-0.02, 0.00, 0.05); force (0.54, -2.27, -0.77); work (0.02)
H23: at (-2.04, 2.01, -3.71); moved by (-0.07, -0.01, -0.01); force (1.48, -1.62, 2.24); work (0.05)
H24: at (-1.09, 0.61, -3.59); moved by (-0.07, -0.05, 0.02); force (-0.09, 0.17, 0.45); work (0.00)
H25: at (2.41, -1.42, 1.37); moved by (-0.01, 0.02, -0.01); force (1.62, -0.56, -0.70); work (0.01)
H26: at (1.73, -1.11, 3.81); moved by (0.01, 0.04, 0.08); force (-0.05, -0.16, -0.11); work (0.01)

Sum of the work: 1.80 eV. Energy above the relaxed shape: 1.86 eV

C[Si](C)(C)c1cc(CN)n[nH]1

C1: at (-1.41, 2.76, 0.07); moved by (0.02, -0.04, 0.09); force (-0.22, 0.39, -0.40); work (0.03)
Si2: at (0.21, 1.71, -0.37); moved by (0.12, -0.06, -0.02); force (-3.94, -0.02, 2.35); work (0.26)
C3: at (0.30, 1.53, -2.16); moved by (-0.13, -0.13, 0.02); force (3.16, 3.68, -0.25); work (0.45)
C4: at (1.58, 2.49, 0.51); moved by (0.02, -0.02, -0.02); force (1.55, 1.43, -0.70); work (-0.01)
C5: at (-0.21, 0.00, 0.33); moved by (0.02, -0.05, 0.04); force (0.39, 3.09, -1.24); work (0.10)
C6: at (0.41, -1.17, 0.00); moved by (0.00, -0.01, -0.05); force (-1.37, -1.41, 2.60); work (0.06)
C7: at (-0.34, -2.04, 0.89); moved by (-0.08, 0.07, 0.05); force (1.94, -5.20, -0.92); work (0.28)
C8: at (0.02, -3.61, 1.01); moved by (-0.02, -0.04, 0.03); force (-4.90, 1.83, -0.26); work (-0.01)
N9: at (0.36, -4.16, -0.26); moved by (-0.01, -0.02, 0.07); force (-5.70, 9.88, -4.34); work (0.22)
N10: at (-1.36, -1.54, 1.56); moved by (-0.11, 0.02, 0.03); force (1.99, -0.01, -1.49); work (0.13)
N11: at (-1.24, -0.25, 1.14); moved by (-0.03, 0.01, -0.05); force (-1.63, 0.50, 1.62); work (0.01)
H12: at (-1.78, 2.93, 1.15); moved by (-0.13, 0.06, 0.10); force (1.09, -0.13, -1.62); work (0.16)
H13: at (-1.29, 3.74, -0.49); moved by (0.01, -0.08, -0.11); force (-0.01, -0.57, 1.02); work (0.03)
H14: at (-2.29, 2.35, -0.46); moved by (0.02, -0.03, 0.05); force (0.39, -0.24, 0.21); work (-0.01)
H15: at (-0.56, 1.24, -2.67); moved by (-0.13, -0.01, 0.05); force (-1.27, -0.76, -0.91); work (-0.06)
H16: at (0.64, 2.61, -2.51); moved by (-0.02, -0.03, 0.09); force (-1.02, -1.80, 0.35); work (-0.05)
H17: at (1.22, 1.01, -2.35); moved by (-0.06, 0.00, 0.03); force (-0.02, -0.87, -0.55); work (0.01)
H18: at (1.89, 3.46, -0.01); moved by (0.12, -0.06, -0.18); force (-1.07, -0.51, 1.20); work (0.16)
H19: at (1.45, 2.53, 1.61); moved by (0.06, -0.03, 0.01); force (0.28, 0.21, -1.12); work (0.00)
H20: at (2.49, 1.99, 0.21); moved by (0.04, 0.09, -0.16); force (0.52, -0.94, 0.60); work (0.08)
H21: at (1.32, -1.35, -0.54); moved by (0.08, -0.02, 0.07); force (-0.20, -0.14, -0.10); work (0.01)
H22: at (-0.89, -4.09, 1.57); moved by (-0.07, -0.05, 0.10); force (1.68, 0.68, -0.92); work (0.12)
H23: at (0.89, -3.76, 1.49); moved by (-0.01, -0.05, -0.13); force (2.79, -0.10, 2.82); work (0.19)
H24: at (0.53, -5.01, -0.30); moved by (-0.07, 0.11, -0.07); force (2.14, -9.74, 0.22); work (0.62)
H25: at (-0.54, -4.05, -1.00); moved by (-0.11, 0.03, -0.06); force (3.09, -0.17, 2.50); work (0.25)
H26: at (-1.87, 0.32, 1.68); moved by (0.03, -0.04, 0.11); force (0.36, 0.91, -0.69); work (0.05)

Sum of the work: 3.07 eV. Energy above the relaxed shape: 3.11 eV